Conformers, calculated (gas phase, atoms numbered as in the SMILES, hydrogens last, ±0.4 kJ/mol)

CC(=O)Nc1ccc2ccc(F)nc2c1:

| conformer | shape | energy above the lowest (kJ/mol) |
| --- | --- | --- |
| 1 | C1-C2-N4-C5 -178°; C2-N4-C5-C6 -1° | 0.0 |
| 2 | C1-C2-N4-C5 -178°; C2-N4-C5-C6 179° | 3.1 |
| 3 | C1-C2-N4-C5 -3°; C2-N4-C5-C6 49° | 13.0 |
| 4 | C1-C2-N4-C5 0°; C2-N4-C5-C6 180° | 13.6 |
| 5 | C1-C2-N4-C5 -1°; C2-N4-C5-C6 0° | 18.2 |

CC(=O)Nc1ccc2ccc(N)nc2c1:

| conformer | shape | energy above the lowest (kJ/mol) |
| --- | --- | --- |
| 1 | C1-C2-N4-C5 -177°; C2-N4-C5-C6 -4°; C10-C11-N12-H24 166° | 0.0 |
| 2 | C1-C2-N4-C5 177°; C2-N4-C5-C6 -177°; C10-C11-N12-H24 166° | 2.3 |
| 3 | C1-C2-N4-C5 -1°; C2-N4-C5-C6 178°; C10-C11-N12-H24 28° | 12.1 |
| 4 | C1-C2-N4-C5 -2°; C2-N4-C5-C6 0°; C10-C11-N12-H24 -166° | 15.9 |

CC(=O)Nc1ccc2ccc(OC(C)=O)cc2n1:

| conformer | shape | energy above the lowest (kJ/mol) |
| --- | --- | --- |
| 1 | C1-C2-N4-C5 177°; C2-N4-C5-C6 1°; C10-C11-O12-C13 -60°; C11-O12-C13-C14 180° | 0.0 |
| 2 | C1-C2-N4-C5 -178°; C2-N4-C5-C6 0°; C10-C11-O12-C13 64°; C11-O12-C13-C14 -178° | 0.1 |
| 3 | C1-C2-N4-C5 -179°; C2-N4-C5-C6 0°; C10-C11-O12-C13 -105°; C11-O12-C13-C14 180° | 1.7 |
| 4 | C1-C2-N4-C5 -1°; C2-N4-C5-C6 177°; C10-C11-O12-C13 -62°; C11-O12-C13-C14 179° | 12.0 |